**Calculated imine formation with methylamine with CN by substituent (gas phase, 298.15 K, from a machine-learned potential, ±0.6 kcal/mol)**

| substituent | molecule | product | reaction enthalpy (kcal/mol) |
| --- | --- | --- | --- |
| chloro | O=C(CCl)c1cccc(O)c1 | CN=C(CCl)c1cccc(O)c1 + O | -1.3 |
| trifluoromethyl | O=C(CC(F)(F)F)c1cccc(O)c1 | CN=C(CC(F)(F)F)c1cccc(O)c1 + O | -0.8 |
| methylsulfonyl | CS(=O)(=O)CC(=O)c1cccc(O)c1 | CN=C(CS(C)(=O)=O)c1cccc(O)c1 + O | -2.1 |
| acetamido | CC(=O)NCC(=O)c1cccc(O)c1 | CN=C(CNC(C)=O)c1cccc(O)c1 + O | 0.6 |
| hydroxymethyl | O=C(CCO)c1cccc(O)c1 | CN=C(CCO)c1cccc(O)c1 + O | 0.7 |
| bromo | O=C(CBr)c1cccc(O)c1 | CN=C(CBr)c1cccc(O)c1 + O | -1.5 |
| vinyl | C=CCC(=O)c1cccc(O)c1 | C=CCC(=NC)c1cccc(O)c1 + O | -0.7 |
| H | CC(=O)c1cccc(O)c1 | CN=C(C)c1cccc(O)c1 + O | 0.3 |